# Computed heats of reaction (gas phase, 298.15 K, ±3 kJ/mol)

reaction: ΔH (kJ/mol)
CSCC(=O)C=CCNC(C)=O + methylamine, CN ⇌ CN=C(C=CCNC(C)=O)CSC + water, O: -3
CSCC(=O)C=CCNC(C)=O + chlorine, ClCl ⇌ CSCC(=O)C=CC(Cl)NC(C)=O + hydrogen chloride, Cl: -123
CSCC(=O)C=CCNC(C)=O + hydrogen bromide, Br ⇌ CSCC(=O)CC(Br)CNC(C)=O: -78
CSCC(=O)C=CCNC(C)=O + hydrogen, [H][H] ⇌ CSCC(O)C=CCNC(C)=O: -56
CSCC(=O)C=CCNC(C)=O + 1,3-butadiene, C=CC=C ⇌ CSCC(=O)C1CC=CCC1CNC(C)=O: -169
CSCC(=O)C=CCNC(C)=O + hydrogen chloride, Cl ⇌ CSCC(=O)C(Cl)CCNC(C)=O: -50
CSCC(=O)C=CCNC(C)=O + methanol, CO ⇌ COC(O)(C=CCNC(C)=O)CSC: -38
CSCC(=O)C=CCNC(C)=O + hydrogen cyanide, C#N ⇌ CSCC(O)(C#N)C=CCNC(C)=O: -40